Calculated electron affinities of radicals (isolated molecules, 298.15 K, from a machine-learned potential, ±3 kJ/mol):

| radical | anion | electron affinity (kJ/mol) |
| --- | --- | --- |
| CC(C)(C)C[N]C(=O)c1cccc(S(C)(=O)=O)c1 | CC(C)(C)C[N-]C(=O)c1cccc(S(C)(=O)=O)c1 | 322.3 |
| [CH2]S(=O)(=O)c1cccc(C(=O)NCC(C)(C)C)c1 | [CH2-]S(=O)(=O)c1cccc(C(=O)NCC(C)(C)C)c1 | 249.9 |
| CC(C)(C)C[N]C(=O)c1cccc([N+](=O)[O-])c1 | CC(C)(C)C[N-]C(=O)c1cccc([N+](=O)[O-])c1 | 325.8 |